## Binding of pairs of molecules, computed (gas phase, best geometry found, against the relaxed molecules far apart, ±0.4 kJ/mol)

{"pair": "C[C@@](N)(O)CN with c1ccccc1", "energy_gained_on_contact_kj_per_mol": 12, "closest_contact": "H···C 2.71 Å"}
{"pair": "CC[C@@H](C)CCl with Br", "energy_gained_on_contact_kj_per_mol": 15, "closest_contact": "Cl···H 2.40 Å"}
{"pair": "O=C=CCl with CO", "energy_gained_on_contact_kj_per_mol": 20, "closest_contact": "H···O 2.51 Å"}
{"pair": "P/C=C/[C@@H]1CO1 with Br", "energy_gained_on_contact_kj_per_mol": 24, "closest_contact": "O···H 1.81 Å"}
{"pair": "O=CC[C@@H](O)S with Nc1ccccc1", "energy_gained_on_contact_kj_per_mol": 24, "closest_contact": "O···H 2.45 Å"}
{"pair": "C#CC[P@@H]C with OC=O", "energy_gained_on_contact_kj_per_mol": 25, "closest_contact": "C···H 2.32 Å"}
{"pair": "CO/C=C/Cl with CC(N)=O", "energy_gained_on_contact_kj_per_mol": 27, "closest_contact": "O···H 2.03 Å"}
{"pair": "CC(=O)CBr with Oc1ccccc1", "energy_gained_on_contact_kj_per_mol": 28, "closest_contact": "H···O 2.44 Å"}
{"pair": "NC(=O)NCO with C=O", "energy_gained_on_contact_kj_per_mol": 29, "closest_contact": "H···O 2.11 Å"}
{"pair": "Oc1ccccn1 with O=CC=O", "energy_gained_on_contact_kj_per_mol": 35, "closest_contact": "H···O 1.99 Å"}
{"pair": "C[S@@](=O)C(Cl)Cl with c1cnc[nH]1", "energy_gained_on_contact_kj_per_mol": 40, "closest_contact": "H···N 2.19 Å"}
{"pair": "NC(=O)[C@@H](F)Cl with O=c1cc[nH]c(=O)[nH]1", "energy_gained_on_contact_kj_per_mol": 71, "closest_contact": "O···H 1.78 Å"}